## Electron affinities of radicals (computed, isolated molecules, 298.15 K, ±1.8 kJ/mol)

{"radical": "Cc1ccc(CC([NH])=N)cc1", "anion": "Cc1ccc(CC(=N)[NH-])cc1", "electron_affinity_kj_per_mol": 214}
{"radical": "N#C[CH]CC(=N)N", "anion": "N#C[CH-]CC(=N)N", "electron_affinity_kj_per_mol": 184}
{"radical": "N#CCCC([NH])=N", "anion": "N#CCCC(=N)[NH-]", "electron_affinity_kj_per_mol": 254}
{"radical": "[NH]C(=N)CB(O)O", "anion": "N=C([NH-])CB(O)O", "electron_affinity_kj_per_mol": 257}
{"radical": "N=C(N)CB([O])O", "anion": "N=C(N)CB([O-])O", "electron_affinity_kj_per_mol": 340}